Electron affinities of radicals, calculated (gas phase, 298.15 K, from a machine-learned potential, ±0.02 eV)

radical: anion, electron affinity (eV)
[CH2]C(=O)N1CCOC(C2CC2)C1: [CH2-]C(=O)N1CCOC(C2CC2)C1, 1.771